Bonds broken and formed, calculated (gas phase, 298.15 K, bond dissociation enthalpies in kcal/mol, ±0.5 kcal/mol):

C=CCC(C=O)C(N)=O + hydrogen sulfide, S → O=CS + C=CCCC(N)=O: ΔH 0.1 kcal/mol
  broken: C-C in C=CCC(C=O)C(N)=O 77.8, S-H in hydrogen sulfide, S 90.9
  formed: C-S in O=CS 73.9, C-H in C=CCCC(N)=O 94.7